# Effects of one substituent (calculated, gas phase, 298.15 K, ±0.03 eV)

## Bond dissociation enthalpy

| substituent | molecule | product | bond dissociation enthalpy (eV) |
| --- | --- | --- | --- |
| 4-cyanophenyl | CCc1cccc(Cc2ccc(C#N)cc2)c1 | CCc1c[c]ccc1 + [CH2]c1ccc(C#N)cc1 | 3.905 |
| chloro | CCc1cccc(CCl)c1 | CCc1c[c]ccc1 + [CH2]Cl | 4.367 |
| ethyl | CCCc1cccc(CC)c1 | [CH2]CC + CCc1c[c]ccc1 | 4.448 |
| H | CCc1cccc(C)c1 | CCc1c[c]ccc1 + [CH3] | 4.462 |
| methylsulfinyl | CCc1cccc(CS(C)=O)c1 | CCc1c[c]ccc1 + [CH2]S(C)=O | 4.525 |

## Oxidation of the C(=O)-H group with hydrogen peroxide with OO

| substituent | molecule | product | reaction enthalpy (eV) |
| --- | --- | --- | --- |
| 4-(trifluoromethyl)phenyl | O=CC(Br)Cc1ccc(C(F)(F)F)cc1 | O=C(O)C(Br)Cc1ccc(C(F)(F)F)cc1 + O | -3.775 |
| tert-butyl | CC(C)(C)CC(Br)C=O | CC(C)(C)CC(Br)C(=O)O + O | -3.765 |
| H | CC(Br)C=O | CC(Br)C(=O)O + O | -3.742 |
| carboxymethyl | O=CC(Br)CCC(=O)O | O=C(O)CCC(Br)C(=O)O + O | -3.740 |
| silyl | O=CC(Br)C[SiH3] | O=C(O)C(Br)C[SiH3] + O | -3.736 |

## Proton affinity

| substituent | molecule | product | proton affinity (eV) |
| --- | --- | --- | --- |
| nitro | CC(=O)COC(=O)c1cccc([N+](=O)[O-])c1 | CC(=O)C[OH+]C(=O)c1cccc([N+](=O)[O-])c1 | 7.839 |
| fluoro | CC(=O)COC(=O)c1cccc(F)c1 | CC(=O)C[OH+]C(=O)c1cccc(F)c1 | 8.193 |
| methoxycarbonyl | COC(=O)c1cccc(C(=O)OCC(C)=O)c1 | COC(=O)c1cccc(C(=O)[OH+]CC(C)=O)c1 | 8.318 |
| H | CC(=O)COC(=O)c1ccccc1 | CC(=O)C[OH+]C(=O)c1ccccc1 | 8.330 |
| methylthio | CSc1cccc(C(=O)OCC(C)=O)c1 | CSc1cccc(C(=O)[OH+]CC(C)=O)c1 | 8.362 |